**Vibrations of NN[C@@H]1CN[C@H]2CCN[C@]21CCc1ncccn1, C12H20N6 (computed, gas phase, harmonic)**

Frequencies (harmonic, cm-1): 9, 24, 59, 76, 95, 122, 148, 180, 198, 219, 233, 303, 314, 344, 356, 376, 396, 403, 438, 487, 527, 590, 624, 641, 650, 689, 747, 761, 786, 793, 813, 817, 846, 858, 886, 887, 905, 916, 952, 958, 976, 988, 1004, 1007, 1010, 1030, 1042, 1064, 1073, 1094, 1096, 1114, 1124, 1135, 1142, 1162, 1188, 1201, 1209, 1221, 1242, 1264, 1276, 1288, 1299, 1304, 1316, 1329, 1341, 1345, 1347, 1366, 1378, 1388, 1392, 1461, 1470, 1474, 1477, 1486, 1487, 1502, 1507, 1526, 1535, 1612, 1623, 1681, 2981, 3026, 3037, 3050, 3064, 3065, 3076, 3082, 3107, 3112, 3122, 3122, 3175, 3178, 3221, 3425, 3534, 3537, 3550, 3569
Zero-point energy: 9.054 eV
Entropy at 298.15 K (vibrations below 60 cm^-1 counted as 60): 532.5 J/(mol K)
Rotational constants (GHz): 0.764, 0.242, 0.201